## Electron affinities of radicals, calculated (isolated molecules, 298.15 K, from a machine-learned potential, ±0.4 kcal/mol)

| radical | anion | electron affinity (kcal/mol) |
| --- | --- | --- |
| N[C]1CC1=O | N[C-]1CC1=O | 30.1 |
| [NH]CC1CC1=O | [NH-]CC1CC1=O | 30.5 |
| N#C[CH]C1CC1=O | N#C[CH-]C1CC1=O | 42.7 |
| O=C(O)[CH]C1CC1=O | O=C(O)[CH-]C1CC1=O | 46.0 |
| NC[C]1CC1=O | NC[C-]1CC1=O | 46.2 |
| O=C1C[C]1Br | O=C1C[C-]1Br | 55.5 |
| [NH]C(=O)C1CC1=O | [NH-]C(=O)C1CC1=O | 75.0 |
| [O]B(O)C1CC1=O | O=C1CC1B([O-])O | 80.9 |
| [O]C(=O)CC1CC1=O | O=C([O-])CC1CC1=O | 86.4 |